Castle cut from calcium oxide, Ca32O32, computed

Root-mean-square spreads of the atoms along three axes (Å): as cut 5.3 × 4.4 × 2.8, relaxed 4.2 × 2.7 × 1.8

Energy released: 41.4 eV, ±2%


Horse cut from gallium nitride, Ga16N16, heated, 1.5 ps at each temperature

| temperature (K) | bonds left from before heating | pieces | outcome |
| --- | --- | --- | --- |
| 300 | 100% | 1 | bends but holds |
| 700 | 87% | 3 | loses a piece |
| 1100 | 77% | 4 | breaks up |
| 1600 | 69% | 4 | loses its order and sheds a piece |
| 2200 | 64% | 4 | loses its order and sheds a piece |

Pieces at the end of 700 K: Ga14N13, Ga2N and N2


Skateboard cut from germanium, Ge57H68, heated, 1.5 ps at each temperature

| temperature (K) | bonds left from before heating | pieces | outcome |
| --- | --- | --- | --- |
| 300 | 100% | 1 | holds its shape |
| 700 | 100% | 1 | holds its shape |
| 1100 | 100% | 1 | holds its shape |
| 1600 | 100% | 1 | holds its shape |
| 2200 | 99% | 1 | holds its shape |


Spider cut from silicon, H20Si14, heated, 1.5 ps at each temperature

temperature (K)  bonds left from before heating  pieces  outcome
300              100%                            1       holds its shape
700              100%                            1       holds its shape
1100             100%                            1       holds its shape
1600             100%                            1       holds its shape
2200             100%                            1       holds its shape


Spiral cut from different solids and heated, 1.5 ps at each temperature

| cut from | atoms | 300 K | 700 K | 1100 K | 1600 K | 2200 K |
| --- | --- | --- | --- | --- | --- | --- |
| lithium fluoride | Li18F18 | loses its shape without heat | loses its shape without heat | loses its shape without heat | loses its shape without heat | loses its shape without heat |
| gold | Au46 | loses its shape without heat | loses its shape without heat | loses its shape without heat | loses its shape without heat | loses its shape without heat |
| silver | Ag40 | loses its shape without heat | loses its shape without heat | loses its shape without heat | loses its shape without heat | loses its shape without heat |
| calcium oxide | Ca19O19 | loses its shape without heat | loses its shape without heat | loses its shape without heat | loses its shape without heat | loses its shape without heat |
| silver chloride | Ag17Cl17 | loses its shape without heat | loses its shape without heat | loses its shape without heat | loses its shape without heat | loses its shape without heat |
| magnesium oxide | Mg20O20 | loses its shape without heat | loses its shape without heat | loses its shape without heat | loses its shape without heat | loses its shape without heat |
| potassium bromide | K11Br11 | loses its shape without heat | loses its shape without heat | loses its shape without heat | loses its shape without heat | loses its shape without heat |
| copper | Cu44 | loses its shape without heat | loses its shape without heat | loses its shape without heat | loses its shape without heat | loses its shape without heat |
| table salt | Na20Cl20 | loses its shape without heat | loses its shape without heat | loses its shape without heat | loses its shape without heat | loses its shape without heat |
| silicon | H12Si8 | bends but holds | bends but holds | bends but holds | bends but holds | bends but holds |


Windmill cut from silver chloride, Ag14Cl14

Root-mean-square spreads of the atoms along three axes (Å): as cut 5.5 × 3.0 × 1.3, relaxed 3.4 × 2.0 × 1.7

Energy released: 16.0 eV, ±2%

As cut (Å):
Ag -8.08 0.02 -2.67
Ag -5.38 -0.02 0.03
Cl -2.68 0.02 -0.03
Cl -2.72 -0.02 5.40
Ag -2.69 0.00 8.10
Cl 0.04 -2.73 -10.79
Ag 0.01 -2.72 -8.08
Cl 0.00 -2.69 -5.39
Ag -0.02 -2.69 -2.68
Cl 0.03 -2.70 -0.01
Ag 0.02 0.02 -10.81
Cl 0.07 -0.02 -8.13
Ag -0.03 -0.02 -5.41
Cl 0.03 -0.00 -2.67
Ag 0.01 -0.01 -0.01
Cl -0.07 0.05 2.68
Ag -0.01 -0.01 5.41
Cl 0.02 0.01 8.09
Cl 2.71 -0.04 -10.80
Ag 2.70 -0.02 -8.11
Cl 2.67 0.01 -5.38
Ag 2.65 -0.02 -2.71
Cl 2.69 -0.04 -0.02
Ag 2.71 0.01 2.72
Cl 2.70 2.71 -8.08
Ag 2.70 2.70 -5.36
Cl 5.40 -0.02 2.71
Ag 8.08 0.03 2.73

Relaxed (Å):
Ag -1.49 0.81 -0.89
Ag -1.84 -1.90 0.57
Cl -2.51 0.27 1.45
Cl -0.60 -3.82 -0.28
Ag 1.03 -2.53 1.20
Cl -1.68 -2.62 -7.50
Ag -1.49 -0.47 -6.49
Cl -2.93 -1.08 -2.06
Ag -0.47 -2.38 -2.39
Cl 0.89 -0.61 -0.75
Ag 0.65 -2.32 -7.62
Cl -1.88 1.78 -5.66
Ag -2.29 0.41 -3.78
Cl -0.38 2.86 -1.72
Ag 1.72 2.01 -0.31
Cl 1.45 2.04 2.17
Ag -0.27 0.04 2.45
Cl 1.15 -1.69 3.52
Cl 2.96 -1.93 -7.81
Ag 2.37 0.02 -6.62
Cl 0.52 -1.34 -4.47
Ag 2.06 0.20 -3.35
Cl 3.62 1.62 -2.06
Ag 2.78 -0.01 2.11
Cl 2.09 2.12 -5.55
Ag 0.18 2.33 -4.03
Cl 4.06 -1.86 1.14
Ag 3.87 -0.23 -0.57